**Interaction energies (calculated, gas phase, molecules kept rigid in the shapes that they have in contact, zero with the same shapes far apart, ±0.1 kcal/mol)**

benzene, c1ccccc1 and acetonitrile, CC#N, C···C

distance (Å)  interaction energy (kcal/mol)
3.01          -2.1
3.21          -3.7
3.41          -4.1
3.61          -3.9
3.81          -3.4
4.11          -2.7
4.41          -2.1
4.91          -1.3
5.41          -0.9
6.41          -0.4
7.41          -0.2
9.41          -0.1

O/C=C/CF and acetamide, CC(N)=O, H···O

distance (Å)  interaction energy (kcal/mol)
1.35          -6.0
1.55          -12.8
1.75          -14.3
1.95          -13.5
2.15          -11.9
2.45          -9.3
2.75          -7.1
3.25          -4.6
3.75          -3.0
4.75          -1.5
5.75          -0.8
7.75          -0.3

NCCC(O)O and ethylene, C=C, H···C

distance (Å)  interaction energy (kcal/mol)
2.09          -2.3
2.29          -3.8
2.49          -4.2
2.69          -3.9
2.89          -3.5
3.19          -2.7
3.49          -2.0
3.99          -1.2
4.49          -0.7
5.49          -0.2
6.49          -0.1
8.49          0.0

N=C=NC[SiH3] and acetamide, CC(N)=O, H···O

distance (Å)  interaction energy (kcal/mol)
1.50          -4.0
1.70          -8.5
1.90          -9.5
2.10          -9.0
2.30          -7.8
2.60          -5.9
2.90          -4.4
3.40          -2.6
3.90          -1.6
4.90          -0.7
5.90          -0.4
7.90          -0.1

cyclohexene, C1=CCCCC1 and aniline, Nc1ccccc1, C···N

distance (Å)  interaction energy (kcal/mol)
3.05          -2.2
3.25          -4.5
3.45          -5.1
3.65          -4.8
3.85          -4.2
4.15          -3.2
4.45          -2.4
4.95          -1.4
5.45          -0.8
6.45          -0.3
7.45          -0.2
9.45          0.0

O=CCC=O and methanol, CO, O···H

distance (Å)  interaction energy (kcal/mol)
1.58          -1.2
1.78          -4.9
1.98          -5.6
2.18          -5.2
2.38          -4.5
2.68          -3.3
2.98          -2.4
3.48          -1.4
3.98          -0.9
4.98          -0.4
5.98          -0.2
7.98          -0.1